Calculated conformers (isolated molecules, atoms numbered as in the SMILES, hydrogens last, machine-learned potential, ±0.4 kJ/mol)

CCO[C@H]1CC[C@H]([P@@](C)CP(C)C)CN1

| conformer | shape | ΔE (kJ/mol) |
| --- | --- | --- |
| 1 | C1-C2-O3-C4 -84°; C2-O3-C4-C5 165°; C6-C7-P8-C9 179°; C7-P8-C10-P11 176°; P8-C10-P11-C12 -77°; O3 on C4 equatorial; P8 on C7 equatorial | 0.0 |
| 2 | C1-C2-O3-C4 178°; C2-O3-C4-C5 80°; C6-C7-P8-C9 72°; C7-P8-C10-P11 -49°; P8-C10-P11-C12 -95°; O3 on C4 equatorial; P8 on C7 equatorial | 9.7 |
| 3 | C1-C2-O3-C4 -179°; C2-O3-C4-C5 86°; C6-C7-P8-C9 64°; C7-P8-C10-P11 -49°; P8-C10-P11-C12 -162°; O3 on C4 equatorial; P8 on C7 equatorial | 10.0 |
| 4 | C1-C2-O3-C4 179°; C2-O3-C4-C5 82°; C6-C7-P8-C9 69°; C7-P8-C10-P11 -164°; P8-C10-P11-C12 -159°; O3 on C4 equatorial; P8 on C7 equatorial | 12.4 |
| 5 | C1-C2-O3-C4 108°; C2-O3-C4-C5 177°; C6-C7-P8-C9 62°; C7-P8-C10-P11 97°; P8-C10-P11-C12 175° | 13.6 |

CCO[C@H]1CC[C@@H]([P@@](C)CP(C)C)CN1

| conformer | shape | ΔE (kJ/mol) |
| --- | --- | --- |
| 1 | C1-C2-O3-C4 -66°; C2-O3-C4-C5 -179°; C6-C7-P8-C9 -175°; C7-P8-C10-P11 -50°; P8-C10-P11-C12 -163°; O3 on C4 axial; P8 on C7 equatorial | 0.0 |
| 2 | C1-C2-O3-C4 174°; C2-O3-C4-C5 67°; C6-C7-P8-C9 -64°; C7-P8-C10-P11 82°; P8-C10-P11-C12 172° | 13.6 |
| 3 | C1-C2-O3-C4 -170°; C2-O3-C4-C5 -58°; C6-C7-P8-C9 -48°; C7-P8-C10-P11 174°; P8-C10-P11-C12 -78° | 16.4 |
| 4 | C1-C2-O3-C4 -175°; C2-O3-C4-C5 179°; C6-C7-P8-C9 83°; C7-P8-C10-P11 176°; P8-C10-P11-C12 -76° | 16.7 |
| 5 | C1-C2-O3-C4 -69°; C2-O3-C4-C5 -176°; C6-C7-P8-C9 -41°; C7-P8-C10-P11 93°; P8-C10-P11-C12 180° | 17.7 |

CCO[C@H]1CC[C@H](S(N)(=O)=O)C[C@H]1N

| conformer | shape | ΔE (kJ/mol) |
| --- | --- | --- |
| 1 | C1-C2-O3-C4 175°; C2-O3-C4-C5 74°; C6-C7-S8-N9 62°; C7-S8-N9-H26 116°; C12-C13-N14-H31 176°; O3 on C4 equatorial; S8 on C7 equatorial; N14 on C13 axial | 0.0 |
| 2 | C1-C2-O3-C4 84°; C2-O3-C4-C5 86°; C6-C7-S8-N9 63°; C7-S8-N9-H26 -120°; C12-C13-N14-H31 175°; O3 on C4 equatorial; S8 on C7 equatorial; N14 on C13 axial | 4.6 |
| 3 | C1-C2-O3-C4 172°; C2-O3-C4-C5 74°; C6-C7-S8-N9 171°; C7-S8-N9-H26 117°; C12-C13-N14-H31 -168°; O3 on C4 axial; S8 on C7 axial; N14 on C13 equatorial | 4.8 |
| 4 | C1-C2-O3-C4 -178°; C2-O3-C4-C5 85°; C6-C7-S8-N9 62°; C7-S8-N9-H26 -121°; C12-C13-N14-H31 60°; O3 on C4 axial; S8 on C7 axial; N14 on C13 equatorial | 5.4 |
| 5 | C1-C2-O3-C4 -83°; C2-O3-C4-C5 151°; C6-C7-S8-N9 175°; C7-S8-N9-H26 -115°; C12-C13-N14-H31 171°; O3 on C4 equatorial; S8 on C7 equatorial; N14 on C13 axial | 5.5 |